# Geometry, computed (isolated molecules, Å, at the energy minimum)

## C=C(/C=C/OC(F)(F)F)N(C)C, C7H10F3NO

Rotational constants (GHz): 2.027, 0.405, 0.374

22
C=C(/C=C/OC(F)(F)F)N(C)C C7H10F3NO
H 1.315 1.786 -1.566
C 0.348 1.474 -1.150
H 2.302 -2.288 -0.086
C -0.572 -0.147 1.441
N 0.145 0.036 -1.307
H -1.354 0.236 0.804
F -1.879 1.818 2.839
C 0.578 -0.646 0.999
C 0.906 -0.758 -0.426
H -0.491 0.253 -3.264
H -0.005 -1.391 -2.821
F -2.031 0.444 4.493
H 2.088 -1.806 -1.855
O -0.828 -0.143 2.805
F -3.041 0.028 2.636
H 1.227 -0.148 -3.130
C -1.931 0.528 3.182
H -0.442 2.006 -1.677
H 1.289 -1.040 1.712
C 0.233 -0.336 -2.704
H 0.320 1.753 -0.102
C 1.825 -1.658 -0.821

## C[S@](=O)/C=C/C=C/C=C\c1ccc(N)cc1, C13H15NOS

Rotational constants (GHz): 0.914, 0.146, 0.130

31
C[S@](=O)/C=C/C=C/C=C\c1ccc(N)cc1 C13H15NOS
H -2.998 1.403 -0.170
O -0.492 1.771 -4.493
H -3.983 1.454 -5.093
C -2.463 1.967 -2.768
H -0.599 1.276 -2.168
C 2.932 -1.123 3.375
C 3.286 -1.808 2.210
C -1.617 1.480 -1.850
H -2.698 1.227 -6.310
C 2.320 -1.974 1.215
C -1.431 0.436 1.793
N 4.548 -2.384 2.079
C -0.634 -0.141 2.717
H -3.493 2.233 -2.565
H 0.312 -1.617 0.597
H -2.404 0.787 2.119
C -1.099 0.693 0.411
H 5.269 -1.938 2.621
H -1.000 -0.160 3.738
C -2.946 1.163 -5.254
C -1.977 1.201 -0.480
S -1.865 2.319 -4.397
H -2.753 0.164 -4.870
H 2.565 -2.536 0.323
C 1.657 -0.604 3.523
H 3.660 -1.007 4.168
C 1.049 -1.444 1.368
H 4.841 -2.535 1.129
H 1.404 -0.077 4.434
C 0.694 -0.726 2.516
H -0.085 0.502 0.082

## C[S@](=O)/C=C/C=C\C=C\c1ccc(N)cc1, C13H15NOS

Rotational constants (GHz): 0.998, 0.140, 0.125

31
C[S@](=O)/C=C/C=C\C=C\c1ccc(N)cc1 C13H15NOS
H 4.009 2.020 -3.129
N -3.492 1.281 4.760
C 1.533 -1.674 -2.180
O 1.282 2.430 -3.476
H -4.041 0.720 5.389
C -1.682 -1.460 3.079
C 2.215 0.004 -3.840
C 3.800 2.106 -4.193
H 2.102 -2.427 -2.712
S 2.077 1.657 -4.459
C -2.383 1.171 2.607
H -0.007 -0.140 -0.475
H -2.732 -1.259 4.938
C -2.430 -0.770 4.021
C 0.109 -1.178 -0.190
H -1.344 0.981 0.764
H 2.815 -0.683 -4.425
C 0.897 -2.036 -1.041
C -0.463 -1.629 0.944
H -2.654 2.202 2.418
C 1.528 -0.343 -2.744
H 4.440 1.445 -4.776
H 0.949 0.442 -2.269
C -1.636 0.476 1.674
H -0.312 -2.672 1.206
H 3.915 3.133 -4.529
H 0.986 -3.068 -0.720
H -4.017 2.061 4.402
H -1.410 -2.490 3.272
C -2.793 0.558 3.796
C -1.263 -0.858 1.889

## C[S@](=O)\C=C/C=C/C=C/c1ccc(N)cc1, C13H15NOS

Rotational constants (GHz): 1.611, 0.110, 0.106

31
C[S@](=O)\C=C/C=C/C=C/c1ccc(N)cc1 C13H15NOS
H 5.408 -4.191 0.944
H 2.763 -4.934 -1.826
C -1.152 0.809 -0.812
C -1.727 1.941 -0.097
H -3.457 5.250 2.817
H 5.105 -4.764 -0.719
H -0.814 1.563 1.819
C -2.023 3.309 1.886
C -2.581 2.816 -0.776
H -3.798 4.579 -0.703
H -0.103 -1.241 -2.157
S 3.103 -4.322 0.492
C 1.080 -2.128 -0.662
C -2.873 4.179 1.193
N -3.381 5.316 1.816
H -2.807 2.628 -1.818
C 4.820 -4.040 0.041
O 2.997 -5.760 0.838
C -1.465 2.214 1.252
H 0.018 -0.076 0.713
H 1.407 -2.090 0.371
C 0.219 -1.194 -1.121
H -4.222 5.682 1.402
C -3.146 3.916 -0.149
C 1.580 -3.191 -1.502
C -0.305 -0.118 -0.321
H -1.799 3.501 2.927
H 1.209 -3.207 -2.522
H -1.443 0.721 -1.855
C 2.454 -4.148 -1.146
H 4.933 -3.020 -0.323

## c1ccc2[nH]ncc2c1, C7H6N2

Rotational constants (GHz): 4.011, 1.644, 1.166

15
c1ccc2[nH]ncc2c1 C7H6N2
C -0.672 0.101 -0.579
C 0.638 -0.810 1.691
H 2.364 0.292 1.034
C -0.968 0.753 -1.809
C 1.340 0.011 0.833
N 1.049 1.258 -1.338
C -0.700 -1.182 1.436
H 1.124 -1.180 2.582
C -1.363 -0.736 0.312
N 0.068 1.439 -2.252
H -1.207 -1.829 2.137
C 0.661 0.460 -0.307
H -2.387 -1.024 0.121
H 1.935 1.701 -1.485
H -1.883 0.746 -2.376